Calculated conformers (isolated molecules, atoms numbered as in the SMILES, hydrogens last, ±0.4 kJ/mol)

CS(=O)(=O)[C@@H]1CC[C@@H]([N+](=O)[O-])CC1:

conformer,shape,ΔE (kJ/mol)
1,C1-S2-C5-C6 -174°; C7-C8-N9-O10 -118°; S2 on C5 equatorial; N9 on C8 equatorial,0.0
2,C1-S2-C5-C6 64°; C7-C8-N9-O10 61°; S2 on C5 equatorial; N9 on C8 equatorial,2.5
3,C1-S2-C5-C6 -68°; C7-C8-N9-O10 54°,17.4
4,C1-S2-C5-C6 -165°; C7-C8-N9-O10 -129°,21.8
5,C1-S2-C5-C6 -179°; C7-C8-N9-O10 -105°,24.4

CS[C@@H]1CC[C@@H](C(C)=O)CC1:

conformer,shape,ΔE (kJ/mol)
1,C1-S2-C3-C4 -66°; C5-C6-C7-C8 -154°; S2 on C3 equatorial; C7 on C6 equatorial,0.0
2,C1-S2-C3-C4 -67°; C5-C6-C7-C8 -84°; S2 on C3 equatorial; C7 on C6 equatorial,0.2
3,C1-S2-C3-C4 61°; C5-C6-C7-C8 -164°; S2 on C3 equatorial; C7 on C6 equatorial,3.5
4,C1-S2-C3-C4 -170°; C5-C6-C7-C8 43°; S2 on C3 equatorial; C7 on C6 equatorial,4.0
5,C1-S2-C3-C4 -166°; C5-C6-C7-C8 -151°,19.6

CS[C@@H]1CC[C@@H](N(C)C)CC1:

conformer,shape,ΔE (kJ/mol)
1,C1-S2-C3-C4 -170°; C5-C6-N7-C8 -162°; S2 on C3 equatorial; N7 on C6 equatorial,0.0
2,C1-S2-C3-C4 -69°; C5-C6-N7-C8 -162°; S2 on C3 equatorial; N7 on C6 equatorial,0.0
3,C1-S2-C3-C4 63°; C5-C6-N7-C8 -58°; S2 on C3 equatorial; N7 on C6 equatorial,2.4
4,C1-S2-C3-C4 -167°; C5-C6-N7-C8 -169°,19.4
5,C1-S2-C3-C4 -165°; C5-C6-N7-C8 75°,21.1

CS[C@@H]1CC[C@H](OC(C)=O)CC1:

conformer,shape,ΔE (kJ/mol)
1,C1-S2-C3-C4 -70°; C5-C6-O7-C8 81°; C6-O7-C8-C9 -180°; S2 on C3 equatorial; O7 on C6 axial,0.0
2,C1-S2-C3-C4 -69°; C5-C6-O7-C8 158°; C6-O7-C8-C9 179°; S2 on C3 equatorial; O7 on C6 axial,0.1
3,C1-S2-C3-C4 -166°; C5-C6-O7-C8 80°; C6-O7-C8-C9 -180°,20.8
4,C1-S2-C3-C4 -165°; C5-C6-O7-C8 161°; C6-O7-C8-C9 180°,21.1
5,C1-S2-C3-C4 -56°; C5-C6-O7-C8 163°; C6-O7-C8-C9 178°,23.4

CS[C@@H]1CC[C@H](S)CC1:

conformer,shape,ΔE (kJ/mol)
1,C1-S2-C3-C4 -71°; C5-C6-S7-H19 -63°; S2 on C3 axial; S7 on C6 equatorial,0.0
2,C1-S2-C3-C4 -166°; C5-C6-S7-H19 59°; S2 on C3 axial; S7 on C6 equatorial,1.9
3,C1-S2-C3-C4 -72°; C5-C6-S7-H19 58°; S2 on C3 axial; S7 on C6 equatorial,2.1
4,C1-S2-C3-C4 -71°; C5-C6-S7-H19 -65°; S2 on C3 equatorial; S7 on C6 axial,2.6
5,C1-S2-C3-C4 -69°; C5-C6-S7-H19 175°; S2 on C3 equatorial; S7 on C6 axial,3.2

CS[C@@H]1CC[C@@H](S)CC1:

conformer,shape,ΔE (kJ/mol)
1,C1-S2-C3-C4 -169°; C5-C6-S7-H19 -58°; S2 on C3 equatorial; S7 on C6 equatorial,0.0
2,C1-S2-C3-C4 -69°; C5-C6-S7-H19 -58°; S2 on C3 equatorial; S7 on C6 equatorial,0.1
3,C1-S2-C3-C4 64°; C5-C6-S7-H19 63°; S2 on C3 equatorial; S7 on C6 equatorial,1.8
4,C1-S2-C3-C4 -72°; C5-C6-S7-H19 -65°,21.5
5,C1-S2-C3-C4 -166°; C5-C6-S7-H19 -47°,22.7